**Conformers (calculated, gas phase, atoms numbered as in the SMILES, hydrogens last, ±0.4 kJ/mol)**

**CC(=O)CC(=O)OCCN**

conformer  shape                                                                                      relative energy (kJ/mol)
1          C1-C2-C4-C5 -68°; C2-C4-C5-O6 5°; C4-C5-O7-C8 -179°; C5-O7-C8-C9 -180°; O7-C8-C9-N10 -64°  0.0
2          C1-C2-C4-C5 -74°; C2-C4-C5-O6 11°; C4-C5-O7-C8 -180°; C5-O7-C8-C9 -86°; O7-C8-C9-N10 -64°  1.1
3          C1-C2-C4-C5 71°; C2-C4-C5-O6 -5°; C4-C5-O7-C8 -179°; C5-O7-C8-C9 -178°; O7-C8-C9-N10 62°   1.2
4          C1-C2-C4-C5 -58°; C2-C4-C5-O6 -14°; C4-C5-O7-C8 -175°; C5-O7-C8-C9 95°; O7-C8-C9-N10 -57°  1.5
5          C1-C2-C4-C5 -179°; C2-C4-C5-O6 96°; C4-C5-O7-C8 173°; C5-O7-C8-C9 -81°; O7-C8-C9-N10 179°  2.1

**CC(=O)CC(=O)OCO**

conformer  shape                                                                                                                     relative energy (kJ/mol)
1          C1-C2-C4-C5 176°; C2-C4-C5-O6 99°; C4-C5-O7-C8 174°; C5-O7-C8-O9 69°; O7-C8-O9-H17 -74°; hydrogen bond O9-H···O6 2.22 Å   0.0
2          C1-C2-C4-C5 -76°; C2-C4-C5-O6 17°; C4-C5-O7-C8 -180°; C5-O7-C8-O9 68°; O7-C8-O9-H17 -75°; hydrogen bond O9-H···O6 2.24 Å  1.0
3          C1-C2-C4-C5 -72°; C2-C4-C5-O6 4°; C4-C5-O7-C8 -179°; C5-O7-C8-O9 -68°; O7-C8-O9-H17 74°; hydrogen bond O9-H···O6 2.24 Å   1.7
4          C1-C2-C4-C5 94°; C2-C4-C5-O6 112°; C4-C5-O7-C8 179°; C5-O7-C8-O9 -68°; O7-C8-O9-H17 74°; hydrogen bond O9-H···O6 2.24 Å   4.5
5          C1-C2-C4-C5 179°; C2-C4-C5-O6 100°; C4-C5-O7-C8 172°; C5-O7-C8-O9 -171°; O7-C8-O9-H17 69°                                 13.9